# Calculated bond dissociation enthalpies (gas phase, 298.15 K, some bonds left out, machine-learned potential, ±0.5 kcal/mol)

## CN=C(C)c1ccccc1

| bond | radicals formed | bond dissociation enthalpy (kcal/mol) |
| --- | --- | --- |
| C-H | CN=C(C)c1[c]cccc1 + [H] | 113.8 |
| C-H | CN=C(C)c1cc[c]cc1 + [H] | 112.8 |
| C-H | CN=C(C)c1c[c]ccc1 + [H] | 112.4 |
| C-C | C[C]=NC + [c]1ccccc1 | 100.1 |
| C-H | [CH2]C(=NC)c1ccccc1 + [H] | 91.7 |
| C-C | CN=[C]c1ccccc1 + [CH3] | 86.5 |
| C-H | [CH2]N=C(C)c1ccccc1 + [H] | 83.4 |
| C-N | [CH3] + CC(=[N])c1ccccc1 | 72.7 |

## CC(=O)c1ccnc([N+](=O)[O-])c1

| bond | radicals formed | bond dissociation enthalpy (kcal/mol) |
| --- | --- | --- |
| C-H | CC(=O)c1[c]c([N+](=O)[O-])ncc1 + [H] | 114.4 |
| C-H | CC(=O)c1[c]cnc([N+](=O)[O-])c1 + [H] | 114.4 |
| C-H | CC(=O)c1c[c]nc([N+](=O)[O-])c1 + [H] | 109.5 |
| C-C | C[C]=O + O=[N+]([O-])c1c[c]ccn1 | 96.5 |
| C-H | [CH2]C(=O)c1ccnc([N+](=O)[O-])c1 + [H] | 96.4 |
| C-C | [CH3] + O=[C]c1ccnc([N+](=O)[O-])c1 | 87.5 |
| C-N | CC(=O)c1c[c]ncc1 + O=[N+][O-] | 66.0 |

## CC(=O)NC1CNCCO1

| bond | radicals formed | bond dissociation enthalpy (kcal/mol) |
| --- | --- | --- |
| N-H | CC(=O)[N]C1CNCCO1 + [H] | 107.9 |
| C-H | [CH2]C(=O)NC1CNCCO1 + [H] | 97.5 |
| C-H | CC(=O)NC1CNC[CH]O1 + [H] | 97.1 |
| C-N | CC([NH])=O + [CH]1CNCCO1 | 96.8 |
| N-H | CC(=O)NC1C[N]CCO1 + [H] | 94.8 |
| C-N | C[C]=O + [NH]C1CNCCO1 | 94.7 |
| C-H | CC(=O)N[C]1CNCCO1 + [H] | 93.9 |
| C-H | CC(=O)NC1[CH]NCCO1 + [H] | 93.2 |
| C-H | CC(=O)NC1CN[CH]CO1 + [H] | 92.6 |
| C-C | [CH3] + O=[C]NC1CNCCO1 | 88.0 |

## C#CC(F)Cl

| bond | radicals formed | bond dissociation enthalpy (kcal/mol) |
| --- | --- | --- |
| C-H | [C]#CC(F)Cl + [H] | 134.2 |
| C-C | [C]#C + F[CH]Cl | 118.9 |
| C-F | C#C[CH]Cl + [F] | 97.0 |
| C-H | C#C[C](F)Cl + [H] | 89.1 |
| C-Cl | C#C[CH]F + [Cl] | 71.0 |

## CCc1cnno1

| bond | radicals formed | bond dissociation enthalpy (kcal/mol) |
| --- | --- | --- |
| C-H | CCc1[c]nno1 + [H] | 121.8 |
| C-H | [CH2]Cc1cnno1 + [H] | 102.3 |
| C-H | C[CH]c1cnno1 + [H] | 87.4 |
| C-C | [CH3] + [CH2]c1cnno1 | 78.8 |

## CC(C)(S)CC#N

| bond | radicals formed | bond dissociation enthalpy (kcal/mol) |
| --- | --- | --- |
| C-C | [CH2]C(C)(C)S + [C]#N | 120.3 |
| C-H | [CH2]C(C)(S)CC#N + [H] | 102.2 |
| C-H | CC(C)(S)[CH]C#N + [H] | 92.7 |
| S-H | CC(C)([S])CC#N + [H] | 88.4 |
| C-C | [CH3] + C[C](S)CC#N | 84.9 |
| C-C | C[C](C)S + [CH2]C#N | 77.2 |
| C-S | C[C](C)CC#N + [SH] | 73.5 |